## Conformers (calculated, gas phase, atoms numbered as in the SMILES, hydrogens last, from a machine-learned potential, ±0.004 eV)

### Cc1ccc(/C=N/Cc2ccc(Cl)cc2)cc1

| conformer | shape | ΔE (eV) |
| --- | --- | --- |
| 1 | C4-C5-C6-N7 176°; C6-N7-C8-C9 119°; N7-C8-C9-C10 -15° | 0.000 |
| 2 | C4-C5-C6-N7 2°; C6-N7-C8-C9 -124°; N7-C8-C9-C10 174° | 0.001 |
| 3 | C4-C5-C6-N7 1°; C6-N7-C8-C9 -122°; N7-C8-C9-C10 -53° | 0.002 |
| 4 | C4-C5-C6-N7 1°; C6-N7-C8-C9 122°; N7-C8-C9-C10 -126° | 0.002 |
| 5 | C4-C5-C6-N7 -1°; C6-N7-C8-C9 123°; N7-C8-C9-C10 2° | 0.003 |

### Cc1ccc(/C=N\Cc2ccc(Cl)cc2)cc1

| conformer | shape | ΔE (eV) |
| --- | --- | --- |
| 1 | C4-C5-C6-N7 -138°; C6-N7-C8-C9 -106°; N7-C8-C9-C10 -29° | 0.000 |
| 2 | C4-C5-C6-N7 -144°; C6-N7-C8-C9 147°; N7-C8-C9-C10 49° | 0.024 |
| 3 | C4-C5-C6-N7 146°; C6-N7-C8-C9 -148°; N7-C8-C9-C10 -159° | 0.032 |
| 4 | C4-C5-C6-N7 104°; C6-N7-C8-C9 -88°; N7-C8-C9-C10 -57° | 0.069 |

### Cc1ccc(/C=N\Cc2ccncc2)cc1

| conformer | shape | ΔE (eV) |
| --- | --- | --- |
| 1 | C4-C5-C6-N7 -43°; C6-N7-C8-C9 103°; N7-C8-C9-C10 -176° | 0.000 |
| 2 | C4-C5-C6-N7 141°; C6-N7-C8-C9 102°; N7-C8-C9-C10 -169° | 0.001 |

### Cc1ccc(C/N=C/C(C)(C)C)cc1

| conformer | shape | ΔE (eV) |
| --- | --- | --- |
| 1 | C4-C5-C6-N7 129°; C5-C6-N7-C8 -120°; N7-C8-C9-C10 -120° | 0.000 |
| 2 | C4-C5-C6-N7 -128°; C5-C6-N7-C8 120°; N7-C8-C9-C10 -122° | 0.001 |
| 3 | C4-C5-C6-N7 137°; C5-C6-N7-C8 -122°; N7-C8-C9-C10 -2° | 0.001 |
| 4 | C4-C5-C6-N7 -121°; C5-C6-N7-C8 118°; N7-C8-C9-C10 -121° | 0.002 |
| 5 | C4-C5-C6-N7 -17°; C5-C6-N7-C8 -123°; N7-C8-C9-C10 121° | 0.008 |

### Cc1ccc(C/N=C\C(C)(C)C)cc1

| conformer | shape | ΔE (eV) |
| --- | --- | --- |
| 1 | C4-C5-C6-N7 -24°; C5-C6-N7-C8 -108°; N7-C8-C9-C10 174° | 0.000 |
| 2 | C4-C5-C6-N7 -48°; C5-C6-N7-C8 -126°; N7-C8-C9-C10 -60° | 0.005 |
| 3 | C4-C5-C6-N7 -32°; C5-C6-N7-C8 -138°; N7-C8-C9-C10 -175° | 0.007 |
| 4 | C4-C5-C6-N7 -22°; C5-C6-N7-C8 -81°; N7-C8-C9-C10 -140° | 0.032 |

### Cc1ccc(C/N=C/CCO)cc1

| conformer | shape | ΔE (eV) |
| --- | --- | --- |
| 1 | C4-C5-C6-N7 -52°; C5-C6-N7-C8 -124°; N7-C8-C9-C10 6°; C8-C9-C10-O11 -63°; C9-C10-O11-H26 63°; hydrogen bond O11-H···N7 2.14 Å | 0.000 |
| 2 | C4-C5-C6-N7 129°; C5-C6-N7-C8 -121°; N7-C8-C9-C10 -8°; C8-C9-C10-O11 62°; C9-C10-O11-H26 -62°; hydrogen bond O11-H···N7 2.09 Å | 0.002 |
| 3 | C4-C5-C6-N7 120°; C5-C6-N7-C8 -120°; N7-C8-C9-C10 -9°; C8-C9-C10-O11 63°; C9-C10-O11-H26 -63°; hydrogen bond O11-H···N7 2.10 Å | 0.002 |
| 4 | C4-C5-C6-N7 147°; C5-C6-N7-C8 -122°; N7-C8-C9-C10 -8°; C8-C9-C10-O11 62°; C9-C10-O11-H26 -62°; hydrogen bond O11-H···N7 2.10 Å | 0.006 |
| 5 | C4-C5-C6-N7 -72°; C5-C6-N7-C8 111°; N7-C8-C9-C10 106°; C8-C9-C10-O11 62°; C9-C10-O11-H26 -178° | 0.156 |